## Proton affinities of CSC(Cl)CCc1ccc(Cl)cc1, computed (gas phase, 298.15 K, ±0.6 kcal/mol)

ion formed: atom; proton affinity (kcal/mol)
C[SH+]C(Cl)CCc1ccc(Cl)cc1: S; 200.0